## Spring of single atoms of C, C25, computed

Start (Å):
C 2.16 -0.01 -0.03
C 1.65 1.07 0.19
C 0.58 1.97 0.66
C -0.69 1.98 0.80
C -1.87 1.11 1.17
C -2.13 -0.16 1.50
C -1.55 -1.32 1.66
C -0.49 -2.10 1.91
C 0.98 -1.88 2.16
C 1.79 -0.90 2.61
C 1.92 0.41 2.88
C 1.45 1.51 3.05
C 0.08 2.10 3.47
C -1.11 1.74 3.64
C -1.98 0.77 3.96
C -2.03 -0.49 4.26
C -1.28 -1.73 4.55
C 0.02 -2.11 4.87
C 1.21 -1.65 5.18
C 1.86 -0.61 5.36
C 1.98 0.78 5.58
C 1.14 1.91 5.89
C -0.15 2.04 6.23
C -1.42 1.60 6.56
C -2.01 0.38 6.72

Relaxed: C25
Energy released: 1534 kJ/mol, ±2%